## Acidities, computed (isolated molecules, 298.15 K, from a machine-learned potential, ±0.03 eV)

### CC(C)(C)c1cccc2nnc(C=NO)nc12

{"ion_formed": "CC(C)(C)c1cccc2nnc(C=N[O-])nc12", "atom": "O", "deprotonation_enthalpy_ev": 14.765}

### CC(C)(C)c1ccnc(C(O)(F)N2CCCCC2)c1Cl

{"ion_formed": "CC(C)(C)c1ccnc(C([O-])(F)N2CCCCC2)c1Cl", "atom": "O", "deprotonation_enthalpy_ev": 15.368}